Vibrations, calculated (isolated molecules, harmonic):

CS(=O)(=O)[C@]12CNCN[C@H]1N[C@H](C[C@@](O)(C#N)C(F)F)C2, C11H18F2N4O3S:

Harmonic vibrations (cm^-1): 34, 40, 47, 66, 79, 94, 115, 131, 154, 159, 166, 193, 205, 225, 263, 268, 290, 310, 324, 330, 355, 372, 398, 425, 444, 454, 475, 498, 518, 531, 553, 570, 611, 632, 683, 714, 727, 749, 776, 784, 800, 840, 876, 895, 918, 940, 959, 968, 974, 994, 997, 1026, 1031, 1053, 1099, 1108, 1133, 1138, 1143, 1157, 1167, 1174, 1178, 1186, 1209, 1218, 1251, 1267, 1284, 1292, 1304, 1329, 1340, 1355, 1359, 1367, 1372, 1379, 1398, 1406, 1422, 1436, 1450, 1462, 1476, 1483, 1487, 1492, 1501, 1505, 1526, 1559, 2285, 2979, 3007, 3017, 3062, 3066, 3068, 3070, 3083, 3111, 3120, 3121, 3125, 3171, 3188, 3423, 3499, 3564, 3570
Zero-point energy: 8.554 eV
Entropy at 298.15 K (vibrations below 60 cm^-1 counted as 60): 610.1 J/(mol K)
Rotational constants (GHz): 0.499, 0.184, 0.159

CS(=O)(=O)[C@]12CNCN[C@@H]1N[C@H](C[C@](O)(C#N)C(F)F)C2, C11H18F2N4O3S:

Harmonic vibrations (cm^-1): 21, 48, 67, 85, 91, 113, 136, 149, 158, 175, 192, 209, 240, 256, 262, 286, 307, 310, 342, 367, 388, 395, 398, 411, 452, 459, 467, 489, 498, 543, 552, 578, 581, 594, 615, 628, 667, 710, 773, 780, 814, 824, 857, 879, 887, 949, 958, 968, 986, 993, 998, 1023, 1050, 1084, 1086, 1110, 1120, 1135, 1146, 1150, 1158, 1168, 1189, 1190, 1195, 1210, 1242, 1275, 1289, 1306, 1322, 1327, 1334, 1347, 1356, 1364, 1375, 1376, 1403, 1411, 1414, 1424, 1433, 1442, 1451, 1474, 1476, 1486, 1492, 1507, 1510, 1515, 2291, 2830, 2971, 3034, 3037, 3067, 3068, 3070, 3120, 3123, 3135, 3138, 3176, 3179, 3212, 3493, 3530, 3551, 3667
Zero-point energy: 8.552 eV
Entropy at 298.15 K (vibrations below 60 cm^-1 counted as 60): 595.6 J/(mol K)
Rotational constants (GHz): 0.585, 0.185, 0.172

CS(=O)(=O)[C@]12CNCN[C@@H]1N[C@H](C[C@@](O)(C#N)C(F)F)C2, C11H18F2N4O3S:

Harmonic vibrations (cm^-1): 31, 58, 62, 74, 81, 108, 135, 149, 167, 179, 211, 216, 250, 256, 278, 290, 303, 312, 343, 364, 386, 393, 401, 418, 456, 467, 482, 491, 504, 538, 579, 582, 582, 606, 646, 683, 713, 754, 766, 786, 824, 832, 856, 891, 928, 946, 963, 980, 986, 991, 1006, 1030, 1050, 1073, 1089, 1108, 1122, 1139, 1146, 1154, 1160, 1177, 1184, 1191, 1202, 1212, 1242, 1280, 1300, 1307, 1323, 1328, 1340, 1345, 1349, 1364, 1372, 1381, 1401, 1411, 1416, 1431, 1445, 1458, 1474, 1478, 1488, 1492, 1497, 1500, 1510, 1527, 2281, 2838, 2971, 3031, 3049, 3065, 3066, 3067, 3119, 3124, 3128, 3130, 3148, 3169, 3205, 3486, 3488, 3532, 3555
Zero-point energy: 8.571 eV
Entropy at 298.15 K (vibrations below 60 cm^-1 counted as 60): 594.4 J/(mol K)
Rotational constants (GHz): 0.566, 0.193, 0.169

Cc1nc(O)co1, C4H5NO2:

Harmonic vibrations (cm^-1): 83, 210, 293, 318, 359, 462, 631, 640, 687, 722, 752, 950, 1020, 1052, 1071, 1131, 1184, 1273, 1351, 1411, 1429, 1488, 1494, 1624, 1707, 3060, 3128, 3172, 3324, 3834
Zero-point energy: 2.471 eV
Entropy at 298.15 K (vibrations below 60 cm^-1 counted as 60): 332.0 J/(mol K)
Rotational constants (GHz): 7.164, 2.167, 1.681

CN(C)c1ncc(S(C)(=O)=O)c2nncnc12, C9H11N5O2S:

Harmonic vibrations (cm^-1): 46, 61, 75, 95, 117, 141, 145, 174, 182, 214, 221, 243, 275, 284, 334, 366, 387, 414, 421, 478, 494, 515, 525, 580, 619, 630, 666, 712, 724, 783, 849, 857, 936, 953, 979, 983, 991, 1026, 1052, 1094, 1120, 1133, 1149, 1157, 1180, 1209, 1260, 1291, 1297, 1348, 1361, 1378, 1396, 1434, 1452, 1456, 1466, 1473, 1482, 1488, 1500, 1507, 1513, 1540, 1568, 1590, 1618, 3039, 3056, 3060, 3120, 3129, 3165, 3166, 3168, 3185, 3205, 3212
Zero-point energy: 5.735 eV
Entropy at 298.15 K (vibrations below 60 cm^-1 counted as 60): 527.3 J/(mol K)
Rotational constants (GHz): 0.759, 0.326, 0.242

C=C(/C=N/O)c1cc(C[C@H](C)[C@@H](F)[C@@H](CN)N2CC2)co1, C15H22FN3O2:

Harmonic vibrations (cm^-1): 15, 33, 40, 57, 66, 82, 97, 117, 128, 137, 151, 167, 175, 208, 235, 242, 260, 270, 285, 295, 310, 334, 352, 367, 372, 402, 411, 420, 471, 504, 530, 557, 576, 624, 659, 674, 716, 750, 761, 765, 809, 834, 836, 847, 876, 885, 902, 921, 929, 954, 958, 961, 988, 1000, 1011, 1018, 1037, 1047, 1061, 1081, 1093, 1110, 1113, 1117, 1133, 1153, 1166, 1176, 1184, 1198, 1219, 1236, 1248, 1269, 1287, 1292, 1304, 1318, 1337, 1346, 1362, 1371, 1389, 1402, 1416, 1421, 1426, 1433, 1449, 1468, 1481, 1499, 1505, 1506, 1517, 1529, 1557, 1637, 1659, 1661, 1691, 2970, 3012, 3033, 3039, 3042, 3054, 3087, 3104, 3110, 3118, 3128, 3129, 3141, 3170, 3211, 3225, 3258, 3270, 3290, 3508, 3591, 3841
Zero-point energy: 9.830 eV
Entropy at 298.15 K (vibrations below 60 cm^-1 counted as 60): 639.4 J/(mol K)
Rotational constants (GHz): 0.614, 0.138, 0.122